Isomers (computed, gas phase, 298.15 K, ±0.3 kcal/mol)

C12H16F3N3O2S2

| isomer | ΔH relative to the lowest isomer listed (kcal/mol) |
| --- | --- |
| CC(C)(CO[C@@H]1C[C@@]2(C(F)(F)F)CSC[C@@H]12)Oc1nnns1 | 0.0 |
| CC(C)(CO[C@@H]1C[C@]2(C(F)(F)F)CSC[C@H]12)Oc1nnns1 | 2.3 |
| CC(C)(CO[C@@H]1C[C@@]2(C(F)(F)F)CSC[C@H]12)Oc1nnns1 | 28.7 |

C6H10O2S

| isomer | ΔH relative to the lowest isomer listed (kcal/mol) |
| --- | --- |
| C=CC[C@@H](O)C(=O)CS | 0.0 |
| CC(=O)CCO/C=C\S | 4.8 |

C13H12F4O

| isomer | ΔH relative to the lowest isomer listed (kcal/mol) |
| --- | --- |
| C=CO[C@@H](/C=C/CF)c1ccc(C(F)(F)F)cc1 | 0.0 |
| C=CO[C@@H](/C=C\CF)c1ccc(C(F)(F)F)cc1 | 2.0 |

C8H12O4

| isomer | ΔH relative to the lowest isomer listed (kcal/mol) |
| --- | --- |
| O=CC[C@@H](CC(=O)O)C[C@@H]1CO1 | 0.0 |
| O=CC[C@@H](CC(=O)O)C[C@H]1CO1 | 0.6 |